## Reaction enthalpies from bond strengths, computed (isolated molecules, 298.15 K, bond dissociation enthalpies in kJ/mol, machine-learned potential, ±2 kJ/mol)

CCCOC(=O)C(N)Cc1ccccc1 + [H][H] -> CCCOC=O + NCCc1ccccc1
Broken: C-C in CCCOC(=O)C(N)Cc1ccccc1 364.4, H-H in [H][H] 435.4
Formed: C-H in CCCOC=O 413.5, C-H in NCCc1ccccc1 385.1
ΔH = 799.8 - 798.6 = 1.2 kJ/mol

COC(=O)CNC(=O)NCF + OO -> O=C(NCO)NCF + COC(=O)O
Broken: C-C in COC(=O)CNC(=O)NCF 369.4, O-O in OO 209.5
Formed: C-O in O=C(NCO)NCF 396.4, C-O in COC(=O)O 468.3
ΔH = 578.9 - 864.7 = -285.8 kJ/mol

CC(=O)OCCCCCBr + Cl -> CC(=O)OCCCCCl + CBr
Broken: C-C in CC(=O)OCCCCCBr 377.5, Cl-H in Cl 431.1
Formed: C-Cl in CC(=O)OCCCCCl 356.5, C-H in CBr 420.9
ΔH = 808.6 - 777.4 = 31.2 kJ/mol

CC(C)COC(=O)C(O)C(=O)O + C -> CC(=O)O + CC(C)COC(=O)CO
Broken: C-C in CC(C)COC(=O)C(O)C(=O)O 314.0, C-H in C 438.0
Formed: C-C in CC(=O)O 392.3, C-H in CC(C)COC(=O)CO 354.7
ΔH = 752.0 - 747.0 = 5.0 kJ/mol